# Conformers of S/C=C/S, calculated (gas phase, atoms numbered as in the SMILES, hydrogens last, machine-learned potential, ±0.4 kJ/mol)

{"conformer": "1", "shape": "H5-S1-C2-C3 -142°; C2-C3-S4-H8 -146°", "energy_above_the_lowest_kj_per_mol": 0.00}
{"conformer": "2", "shape": "H5-S1-C2-C3 -131°; C2-C3-S4-H8 3°", "energy_above_the_lowest_kj_per_mol": 0.74}
{"conformer": "3", "shape": "H5-S1-C2-C3 -2°; C2-C3-S4-H8 3°", "energy_above_the_lowest_kj_per_mol": 3.11}